Computed reaction enthalpies from bond strengths (isolated molecules, 298.15 K, bond dissociation enthalpies in kcal/mol, from a machine-learned potential, ±0.6 kcal/mol)

O=[N+]([O-])CCc1ccc(C(F)(F)F)cc1 + CCl -> CC[N+](=O)[O-] + FC(F)(F)c1ccc(CCl)cc1: ΔH -0.3 kcal/mol
  broken: C-C in O=[N+]([O-])CCc1ccc(C(F)(F)F)cc1 78.2, C-Cl in CCl 83.6
  formed: C-C in CC[N+](=O)[O-] 91.1, C-Cl in FC(F)(F)c1ccc(CCl)cc1 71.0

CCOC=CC(C)(C)C + CCl -> CCCOC=CC(C)(C)C + Cl: ΔH -7.3 kcal/mol
  broken: C-H in CCOC=CC(C)(C)C 103.2, C-Cl in CCl 83.6
  formed: C-C in CCCOC=CC(C)(C)C 91.1, H-Cl in Cl 103.0

CS(=O)(=O)c1cccc(C(=O)OCCO)c1 + [H][H] -> CS(=O)(=O)c1cccc(C=O)c1 + OCCO: ΔH 8.2 kcal/mol
  broken: C-O in CS(=O)(=O)c1cccc(C(=O)OCCO)c1 101.1, H-H in [H][H] 104.1
  formed: C-H in CS(=O)(=O)c1cccc(C=O)c1 91.5, O-H in OCCO 105.5

CC#CCC(O)CO + Cl -> CC#CCC(O)CCl + O: ΔH -4.9 kcal/mol
  broken: C-O in CC#CCC(O)CO 96.7, Cl-H in Cl 103.0
  formed: C-Cl in CC#CCC(O)CCl 86.0, O-H in O 118.6